Proton affinities, computed (gas phase, 298.15 K, machine-learned potential, ±0.5 kcal/mol):

**CC(=O)C1CCOC1=O**

| ion formed | atom | proton affinity (kcal/mol) |
| --- | --- | --- |
| CC(=O)C1CCOC1=[OH+] | O | 203.7 |
| CC(=[OH+])C1CCOC1=O | O | 201.9 |
| CC(=O)C1CC[OH+]C1=O | O | 180.5 |

**O=C(O)CC1CN1c1ccc(Cl)cc1**

| ion formed | atom | proton affinity (kcal/mol) |
| --- | --- | --- |
| O=C(O)CC1C[NH+]1c1ccc(Cl)cc1 | N | 223.6 |